# Conformers (calculated, gas phase, atoms numbered as in the SMILES, hydrogens last, machine-learned potential, ±0.4 kJ/mol)

## O=C(/C=C/B(O)O)OC[N+](=O)[O-]

conformer	shape	ΔE (kJ/mol)
1	O1-C2-C3-C4 1°; C3-C4-B5-O6 180°; C4-B5-O6-H15 -1°; C4-B5-O7-H16 180°; O1-C2-O8-C9 4°	0.00
2	O1-C2-C3-C4 -174°; C3-C4-B5-O6 -178°; C4-B5-O6-H15 1°; C4-B5-O7-H16 -180°; O1-C2-O8-C9 5°	2.82
3	O1-C2-C3-C4 1°; C3-C4-B5-O6 19°; C4-B5-O6-H15 5°; C4-B5-O7-H16 180°; O1-C2-O8-C9 4°	3.78

## O=C(/C=C/B(O)O)OCc1ccccc1

conformer	shape	ΔE (kJ/mol)
1	O1-C2-C3-C4 0°; C3-C4-B5-O6 2°; C4-B5-O6-H18 -180°; C4-B5-O7-H19 0°; O1-C2-O8-C9 2°	0.00
2	O1-C2-C3-C4 -1°; C3-C4-B5-O6 157°; C4-B5-O6-H18 0°; C4-B5-O7-H19 -4°; O1-C2-O8-C9 3°	10.86
3	O1-C2-C3-C4 2°; C3-C4-B5-O6 2°; C4-B5-O6-H18 180°; C4-B5-O7-H19 -180°; O1-C2-O8-C9 2°	10.89
4	O1-C2-C3-C4 179°; C3-C4-B5-O6 -2°; C4-B5-O6-H18 179°; C4-B5-O7-H19 -180°; O1-C2-O8-C9 2°	12.88
5	O1-C2-C3-C4 -1°; C3-C4-B5-O6 -2°; C4-B5-O6-H18 -180°; C4-B5-O7-H19 -180°; O1-C2-O8-C9 0°	13.33

## O=C(/C=C\B(O)O)OCc1ccccc1

conformer	shape	ΔE (kJ/mol)
1	O1-C2-C3-C4 0°; C3-C4-B5-O6 0°; C4-B5-O6-H18 -1°; C4-B5-O7-H19 -180°; O1-C2-O8-C9 2°; hydrogen bond O6-H···O1 1.72 Å	0.00
2	O1-C2-C3-C4 3°; C3-C4-B5-O6 -92°; C4-B5-O6-H18 13°; C4-B5-O7-H19 178°; O1-C2-O8-C9 -1°	23.73
3	O1-C2-C3-C4 -177°; C3-C4-B5-O6 -90°; C4-B5-O6-H18 10°; C4-B5-O7-H19 174°; O1-C2-O8-C9 6°	24.92
4	O1-C2-C3-C4 -171°; C3-C4-B5-O6 -98°; C4-B5-O6-H18 178°; C4-B5-O7-H19 -177°; O1-C2-O8-C9 5°	33.43

## O=C(/C=C/B(O)O)OCc1ccco1

conformer	shape	ΔE (kJ/mol)
1	O1-C2-C3-C4 -1°; C3-C4-B5-O6 0°; C4-B5-O6-H17 180°; C4-B5-O7-H18 0°; O1-C2-O8-C9 -2°	0.00
2	O1-C2-C3-C4 -2°; C3-C4-B5-O6 -14°; C4-B5-O6-H17 -3°; C4-B5-O7-H18 -180°; O1-C2-O8-C9 -2°	2.71
3	O1-C2-C3-C4 -177°; C3-C4-B5-O6 179°; C4-B5-O6-H17 0°; C4-B5-O7-H18 180°; O1-C2-O8-C9 3°	2.77

## O=C(/C=C\Br)OCC1CC1

conformer	shape	ΔE (kJ/mol)
1	O1-C2-C3-C4 3°; O1-C2-O6-C7 0°; C2-O6-C7-C8 79°; O6-C7-C8-C9 77°	0.00
2	O1-C2-C3-C4 -2°; O1-C2-O6-C7 1°; C2-O6-C7-C8 180°; O6-C7-C8-C9 82°	0.74
3	O1-C2-C3-C4 -169°; O1-C2-O6-C7 2°; C2-O6-C7-C8 76°; O6-C7-C8-C9 141°	2.94
4	O1-C2-C3-C4 167°; O1-C2-O6-C7 0°; C2-O6-C7-C8 179°; O6-C7-C8-C9 80°	3.45
5	O1-C2-C3-C4 -1°; O1-C2-O6-C7 0°; C2-O6-C7-C8 -179°; O6-C7-C8-C9 36°	4.62

## O=C(/C=C/Br)OCOc1ccccc1

conformer	shape	ΔE (kJ/mol)
1	O1-C2-C3-C4 -1°; O1-C2-O6-C7 5°; C2-O6-C7-O8 82°; O6-C7-O8-C9 74°; C7-O8-C9-C10 -10°	0.00
2	O1-C2-C3-C4 -172°; O1-C2-O6-C7 7°; C2-O6-C7-O8 85°; O6-C7-O8-C9 73°; C7-O8-C9-C10 -9°	0.96
3	O1-C2-C3-C4 -176°; O1-C2-O6-C7 7°; C2-O6-C7-O8 82°; O6-C7-O8-C9 73°; C7-O8-C9-C10 -6°	1.01
4	O1-C2-C3-C4 0°; O1-C2-O6-C7 1°; C2-O6-C7-O8 179°; O6-C7-O8-C9 77°; C7-O8-C9-C10 172°	3.26
5	O1-C2-C3-C4 180°; O1-C2-O6-C7 0°; C2-O6-C7-O8 178°; O6-C7-O8-C9 76°; C7-O8-C9-C10 -8°	3.51